Calculated positions (Å), a relaxed molecule. Atoms in no particular order

atom x y z
H1 1.988 -0.650 0.481
C2 1.331 -0.139 -1.479
H3 0.224 -1.233 -2.946
O4 2.044 0.348 -2.323
C5 0.194 0.427 0.675
C6 -1.680 1.527 0.948
C7 1.492 0.192 -0.003
C8 0.235 -1.105 -1.870
H9 -0.192 -1.137 2.128
O10 -0.515 1.512 0.244
H11 -0.733 -0.795 -1.490
H12 -2.349 2.337 0.729
C13 -1.731 0.482 1.807
C14 -0.507 -0.239 1.626
H15 -2.532 0.256 2.489
Br16 0.590 -2.846 -1.082
H17 2.143 1.062 0.062

Bonds of each atom but hydrogen, with their lengths:
C2: O4 1.207, C7 1.521, C8 1.512
O4: C2 1.207
C5: C7 1.483, O10 1.366, C14 1.356
C6: O10 1.361, H12 1.073, C13 1.354
C7: H1 1.091, C2 1.521, C5 1.483, H17 1.089
C8: C2 1.512, H3 1.084, H11 1.085, Br16 1.944
O10: C5 1.366, C6 1.361
C13: C6 1.354, C14 1.432, H15 1.076
C14: C5 1.356, H9 1.076, C13 1.432
Br16: C8 1.944

Double bond: C2=O4
Aromatic bonds: C5:O10, C5:C14, C6:O10, C6:C13, C13:C14

SMILES: O=C(CBr)Cc1ccco1

Atoms in the order of the SMILES: O4, C2, C8, Br16, C7, C5, C14, C13, C6, O10